**Bond dissociation enthalpies, calculated (isolated molecules, 298.15 K, from a machine-learned potential, ±0.6 kcal/mol)**

CC(=O)CCc1cccc(C(C)C)c1:

bond,radicals formed,bond dissociation enthalpy (kcal/mol)
C-C,[CH2]C(C)=O + [CH2]c1cccc(C(C)C)c1,72.6
C-C,C[CH]c1cccc(CCC(C)=O)c1 + [CH3],76.7
C-C,[CH3] + CC(C)c1cccc(CC[C]=O)c1,84.8
C-C,C[C]=O + [CH2]Cc1cccc(C(C)C)c1,84.8
C-H,C[C](C)c1cccc(CCC(C)=O)c1 + [H],87.1
C-H,CC(=O)C[CH]c1cccc(C(C)C)c1 + [H],88.7
C-H,CC(=O)[CH]Cc1cccc(C(C)C)c1 + [H],91.8
C-H,[CH2]C(=O)CCc1cccc(C(C)C)c1 + [H],96.3
C-C,CC(=O)CCc1c[c]ccc1 + C[CH]C,100.8
C-H,[CH2]C(C)c1cccc(CCC(C)=O)c1 + [H],101.7
C-C,[CH2]CC(C)=O + CC(C)c1c[c]ccc1,103.1
C-H,CC(=O)CCc1[c]c(C(C)C)ccc1 + [H],112.3
C-H,CC(=O)CCc1c[c]cc(C(C)C)c1 + [H],112.3
C-H,CC(=O)CCc1cc[c]c(C(C)C)c1 + [H],112.6
C-H,CC(=O)CCc1[c]ccc(C(C)C)c1 + [H],112.7

CC(=O)CCc1cccc(C(F)(F)F)c1:

bond,radicals formed,bond dissociation enthalpy (kcal/mol)
C-C,[CH2]C(C)=O + [CH2]c1cccc(C(F)(F)F)c1,73.0
C-C,C[C]=O + [CH2]Cc1cccc(C(F)(F)F)c1,84.8
C-C,[CH3] + O=[C]CCc1cccc(C(F)(F)F)c1,85.4
C-H,CC(=O)C[CH]c1cccc(C(F)(F)F)c1 + [H],88.9
C-H,CC(=O)[CH]Cc1cccc(C(F)(F)F)c1 + [H],92.3
C-H,[CH2]C(=O)CCc1cccc(C(F)(F)F)c1 + [H],96.5
C-C,[CH2]CC(C)=O + FC(F)(F)c1c[c]ccc1,104.2
C-C,CC(=O)CCc1c[c]ccc1 + F[C](F)F,110.9
C-H,CC(=O)CCc1[c]ccc(C(F)(F)F)c1 + [H],112.9
C-H,CC(=O)CCc1c[c]cc(C(F)(F)F)c1 + [H],113.1
C-H,CC(=O)CCc1[c]c(C(F)(F)F)ccc1 + [H],113.5
C-H,CC(=O)CCc1cc[c]c(C(F)(F)F)c1 + [H],114.3
C-F,CC(=O)CCc1cccc([C](F)F)c1 + [F],120.0

CC(=O)CCc1cccc(C(N)=O)c1:

bond,radicals formed,bond dissociation enthalpy (kcal/mol)
C-C,[CH2]C(C)=O + [CH2]c1cccc(C(N)=O)c1,73.8
C-C,[CH3] + NC(=O)c1cccc(CC[C]=O)c1,85.4
C-C,C[C]=O + [CH2]Cc1cccc(C(N)=O)c1,85.7
C-H,CC(=O)C[CH]c1cccc(C(N)=O)c1 + [H],88.1
C-H,CC(=O)[CH]Cc1cccc(C(N)=O)c1 + [H],92.3
C-H,[CH2]C(=O)CCc1cccc(C(N)=O)c1 + [H],96.4
C-N,CC(=O)CCc1cccc([C]=O)c1 + [NH2],98.6
C-C,CC(=O)CCc1c[c]ccc1 + N[C]=O,101.6
C-C,[CH2]CC(C)=O + NC(=O)c1c[c]ccc1,104.6
C-H,CC(=O)CCc1[c]c(C(N)=O)ccc1 + [H],110.7
N-H,CC(=O)CCc1cccc(C([NH])=O)c1 + [H],111.2
C-H,CC(=O)CCc1cc[c]c(C(N)=O)c1 + [H],111.6
C-H,CC(=O)CCc1[c]ccc(C(N)=O)c1 + [H],112.4
C-H,CC(=O)CCc1c[c]cc(C(N)=O)c1 + [H],112.7

CC(=O)CCc1cccc(C)c1:

bond,radicals formed,bond dissociation enthalpy (kcal/mol)
C-C,[CH2]C(C)=O + [CH2]c1cccc(C)c1,72.4
C-C,C[C]=O + [CH2]Cc1cccc(C)c1,84.5
C-C,[CH3] + Cc1cccc(CC[C]=O)c1,84.6
C-H,CC(=O)C[CH]c1cccc(C)c1 + [H],88.1
C-H,[CH2]c1cccc(CCC(C)=O)c1 + [H],89.5
C-H,CC(=O)[CH]Cc1cccc(C)c1 + [H],91.9
C-H,[CH2]C(=O)CCc1cccc(C)c1 + [H],96.5
C-C,[CH2]CC(C)=O + Cc1c[c]ccc1,102.9
C-C,CC(=O)CCc1c[c]ccc1 + [CH3],103.0
C-H,CC(=O)CCc1[c]c(C)ccc1 + [H],112.2
C-H,CC(=O)CCc1[c]ccc(C)c1 + [H],112.5
C-H,CC(=O)CCc1c[c]cc(C)c1 + [H],112.5
C-H,CC(=O)CCc1cc[c]c(C)c1 + [H],112.8

CC(=O)CCc1cccc(C2CC2)c1:

bond,radicals formed,bond dissociation enthalpy (kcal/mol)
C-C,[CH2]C(C)=O + [CH2]c1cccc(C2CC2)c1,72.2
C-C,[CH3] + O=[C]CCc1cccc(C2CC2)c1,84.2
C-C,C[C]=O + [CH2]Cc1cccc(C2CC2)c1,84.2
C-H,CC(=O)C[CH]c1cccc(C2CC2)c1 + [H],88.4
C-H,CC(=O)[CH]Cc1cccc(C2CC2)c1 + [H],92.4
C-H,[CH2]C(=O)CCc1cccc(C2CC2)c1 + [H],96.3
C-H,CC(=O)CCc1cccc([C]2CC2)c1 + [H],97.6
C-C,[CH2]CC(C)=O + [c]1cccc(C2CC2)c1,102.7
C-H,CC(=O)CCc1cccc(C2[CH]C2)c1 + [H],108.2
C-H,CC(=O)CCc1[c]c(C2CC2)ccc1 + [H],111.8
C-C,CC(=O)CCc1c[c]ccc1 + [CH]1CC1,112.1
C-H,CC(=O)CCc1[c]ccc(C2CC2)c1 + [H],112.3
C-H,CC(=O)CCc1cc[c]c(C2CC2)c1 + [H],112.3
C-H,CC(=O)CCc1c[c]cc(C2CC2)c1 + [H],112.5

CC(=O)CCc1cccc(CO)c1:

bond,radicals formed,bond dissociation enthalpy (kcal/mol)
C-C,[CH2]C(C)=O + [CH2]c1cccc(CO)c1,72.6
C-O,[CH2]c1cccc(CCC(C)=O)c1 + [OH],81.4
C-H,CC(=O)CCc1cccc([CH]O)c1 + [H],83.2
C-C,C[C]=O + [CH2]Cc1cccc(CO)c1,84.6
C-C,[CH3] + O=[C]CCc1cccc(CO)c1,85.1
C-H,CC(=O)C[CH]c1cccc(CO)c1 + [H],88.4
C-H,CC(=O)[CH]Cc1cccc(CO)c1 + [H],91.9
C-H,[CH2]C(=O)CCc1cccc(CO)c1 + [H],96.6
C-C,CC(=O)CCc1c[c]ccc1 + [CH2]O,99.0
C-C,[CH2]CC(C)=O + OCc1c[c]ccc1,103.1
O-H,CC(=O)CCc1cccc(C[O])c1 + [H],104.8
C-H,CC(=O)CCc1[c]ccc(CO)c1 + [H],112.4
C-H,CC(=O)CCc1c[c]cc(CO)c1 + [H],112.4
C-H,CC(=O)CCc1cc[c]c(CO)c1 + [H],113.2
C-H,CC(=O)CCc1[c]c(CO)ccc1 + [H],113.5

CC(=O)CCc1cccc(F)c1:

bond,radicals formed,bond dissociation enthalpy (kcal/mol)
C-C,[CH2]C(C)=O + [CH2]c1cccc(F)c1,72.5
C-C,C[C]=O + [CH2]Cc1cccc(F)c1,84.5
C-C,[CH3] + O=[C]CCc1cccc(F)c1,84.9
C-H,CC(=O)C[CH]c1cccc(F)c1 + [H],88.7
C-H,CC(=O)[CH]Cc1cccc(F)c1 + [H],92.1
C-H,[CH2]C(=O)CCc1cccc(F)c1 + [H],96.4
C-C,[CH2]CC(C)=O + Fc1c[c]ccc1,103.5
C-H,CC(=O)CCc1c[c]cc(F)c1 + [H],112.8
C-H,CC(=O)CCc1[c]ccc(F)c1 + [H],113.3
C-H,CC(=O)CCc1[c]c(F)ccc1 + [H],114.7
C-H,CC(=O)CCc1cc[c]c(F)c1 + [H],115.3
C-F,CC(=O)CCc1c[c]ccc1 + [F],126.5

CC(=O)CCc1cccc(O)c1:

bond,radicals formed,bond dissociation enthalpy (kcal/mol)
C-C,[CH2]C(C)=O + [CH2]c1cccc(O)c1,72.9
C-C,C[C]=O + [CH2]Cc1cccc(O)c1,84.9
C-C,[CH3] + O=[C]CCc1cccc(O)c1,85.1
O-H,CC(=O)CCc1cccc([O])c1 + [H],87.5
C-H,CC(=O)C[CH]c1cccc(O)c1 + [H],88.2
C-H,CC(=O)[CH]Cc1cccc(O)c1 + [H],91.9
C-H,[CH2]C(=O)CCc1cccc(O)c1 + [H],96.6
C-C,[CH2]CC(C)=O + Oc1c[c]ccc1,103.6
C-O,CC(=O)CCc1c[c]ccc1 + [OH],111.8
C-H,CC(=O)CCc1c[c]cc(O)c1 + [H],112.5
C-H,CC(=O)CCc1[c]ccc(O)c1 + [H],113.3
C-H,CC(=O)CCc1cc[c]c(O)c1 + [H],114.0
C-H,CC(=O)CCc1[c]c(O)ccc1 + [H],114.0